**Computed conformers (gas phase, atoms numbered as in the SMILES, hydrogens last, from a machine-learned potential, ±0.1 kcal/mol)**

COC(=O)c1nncc2c1[C@H](C(C)(C)C#N)[C@@]2(O)C(N)=O:

conformer: shape | ΔE (kcal/mol)
- 1: C1-O2-C3-O4 -1°; O2-C3-C5-N6 -16°; C10-C11-C12-C13 -172°; C11-C17-O18-H33 -64°; C11-C17-C19-N20 -150°; hydrogen bond O18-H···N16 2.29 Å | 0.00
- 2: C1-O2-C3-O4 -1°; O2-C3-C5-N6 -20°; C10-C11-C12-C13 84°; C11-C17-O18-H33 112°; C11-C17-C19-N20 60°; hydrogen bond O18-H···O21 1.95 Å | 1.52
- 3: C1-O2-C3-O4 -4°; O2-C3-C5-N6 146°; C10-C11-C12-C13 -168°; C11-C17-O18-H33 119°; C11-C17-C19-N20 58°; hydrogen bond O18-H···O21 1.90 Å | 1.53
- 4: C1-O2-C3-O4 -1°; O2-C3-C5-N6 148°; C10-C11-C12-C13 -172°; C11-C17-O18-H33 -64°; C11-C17-C19-N20 -152° | 1.64

COC(=O)c1nncc2cnnc(NS(=O)(=O)c3cc[nH]n3)c12:

- 1: C1-O2-C3-O4 -1°; O2-C3-C5-N6 -53°; N12-C13-N14-S15 11°; C13-N14-S15-O16 -177°; N14-S15-C18-C19 124°; hydrogen bond N14-H···O4 1.88 Å | 0.00
- 2: C1-O2-C3-O4 -1°; O2-C3-C5-N6 -48°; N12-C13-N14-S15 -3°; C13-N14-S15-O16 -52°; N14-S15-C18-C19 -120°; hydrogen bond N14-H···O4 1.79 Å | 1.39
- 3: C1-O2-C3-O4 -1°; O2-C3-C5-N6 -47°; N12-C13-N14-S15 -6°; C13-N14-S15-O16 -50°; N14-S15-C18-C19 -115°; hydrogen bond N14-H···O4 1.79 Å | 1.41
- 4: C1-O2-C3-O4 -4°; O2-C3-C5-N6 43°; N12-C13-N14-S15 -58°; C13-N14-S15-O16 -166°; N14-S15-C18-C19 142°; hydrogen bond N14-H···O4 1.78 Å | 1.59
- 5: C1-O2-C3-O4 -2°; O2-C3-C5-N6 111°; N12-C13-N14-S15 5°; C13-N14-S15-O16 -172°; N14-S15-C18-C19 125° | 1.77